Calculated enthalpies of isomers of C6H11F (gas phase, 298.15 K, machine-learned potential, ±0.17 kcal/mol):

{"isomer": "CC(C)C/C=C\\F", "relative_enthalpy_kcal_per_mol": 0.0}
{"isomer": "CC(C)C/C=C/F", "relative_enthalpy_kcal_per_mol": 0.4}